One bond to hydrogen stretched or pressed, calculated positions (Å) and forces (eV/Å, ±0.009). Atoms in the order of the SMILES, hydrogens last

molecule                        bond     relaxed length (Å)  length (Å)  force on H, away from its neighbour (eV/Å)  energy above the relaxed shape (eV)
CN(CC(=O)O)C(=O)CB(O)O          O12–H22  0.960               0.846       8.964                                       0.447
O=CC=C=CF                       C5–H9    1.079               0.992       3.993                                       0.159
C=C[C@H](S/C=C\CCl)c1ccc(F)cc1  C3–H19   1.090               1.003       3.691                                       0.148

CN(CC(=O)O)C(=O)CB(O)O

{"atoms": ["C", "N", "C", "C", "O", "O", "C", "O", "C", "B", "O", "O", "H", "H", "H", "H", "H", "H", "H", "H", "H", "H"],
 "positions": [[-0.111, 2.115, 0.101], [0.546, 0.823, -0.014], [1.973, 0.85, -0.314], [2.246, 0.799, -1.814], [2.746, 1.71, -2.414], [1.875, -0.336, -2.412], [-0.077, -0.368, 0.041], [0.537, -1.398, -0.298], [-1.502, -0.436, 0.513], [-1.908, -1.819, 1.19], [-1.192, -2.953, 1.055], [-3.058, -1.806, 1.919], [0.08, 2.568, 1.073], [-1.18, 2.012, -0.045], [0.277, 2.771, -0.676], [2.448, -0.001, 0.172], [2.388, 1.776, 0.072], [1.477, -0.93, -1.743], [-2.146, -0.319, -0.366], [-1.75, 0.385, 1.181], [-0.411, -2.773, 0.508], [-3.237, -2.572, 2.229]],
 "forces": [[-0.026, 0.015, -0.005], [0.007, -0.001, -0.001], [0.001, 0.005, -0.02], [-0.022, -0.041, -0.005], [0.016, 0.02, -0.011], [-0.006, 0.005, 0.031], [-0.006, -0.003, -0.007], [-0.008, -0.006, 0.014], [0.042, -0.013, 0.009], [0.035, 0.216, -0.071], [-0.048, -0.026, 0.026], [2.052, 7.861, -3.322], [0.007, -0.001, 0.003], [0.018, 0.001, -0.002], [-0.006, -0.003, 0.006], [0.001, -0.005, 0.006], [0.002, 0.002, 0.008], [0.009, 0.013, -0.015], [-0.01, 0.002, -0.014], [-0.008, -0.007, 0.002], [0.007, 0.016, -0.003], [-2.06, -8.049, 3.372]]}

O=CC=C=CF

{"atoms": ["O", "C", "C", "C", "C", "F", "H", "H", "H"],
 "positions": [[-2.036, 2.019, -0.213], [-1.14, 1.301, 0.163], [-0.579, 0.213, -0.671], [0.39, -0.542, -0.209], [1.315, -1.29, 0.329], [2.619, -1.002, 0.206], [-0.687, 1.41, 1.161], [-1.0, 0.079, -1.659], [1.135, -2.117, 0.847]],
 "forces": [[0.037, -0.026, 0.009], [-0.047, 0.013, -0.02], [0.021, 0.013, 0.041], [0.004, 0.053, -0.032], [0.601, 3.234, -2.033], [0.083, 0.047, -0.029], [0.008, 0.001, 0.002], [-0.007, -0.005, -0.023], [-0.701, -3.331, 2.087]]}

C=C[C@H](S/C=C\CCl)c1ccc(F)cc1

{"atoms": ["C", "C", "C", "S", "C", "C", "C", "Cl", "C", "C", "C", "C", "F", "C", "C", "H", "H", "H", "H", "H", "H", "H", "H", "H", "H", "H", "H"],
 "positions": [[-2.191, -1.746, 1.318], [-0.985, -1.587, 0.774], [-0.386, -0.25, 0.476], [-0.231, 0.004, -1.338], [-1.913, -0.078, -1.811], [-2.438, 0.607, -2.833], [-1.69, 1.585, -3.664], [-2.615, 3.118, -3.802], [0.996, -0.082, 1.054], [1.244, 0.916, 1.993], [2.51, 1.08, 2.545], [3.521, 0.23, 2.136], [4.747, 0.38, 2.66], [3.313, -0.769, 1.203], [2.042, -0.921, 0.665], [-2.804, -0.893, 1.58], [-2.59, -2.729, 1.52], [-0.383, -2.449, 0.513], [-0.984, 0.475, 0.826], [-2.518, -0.785, -1.256], [-3.477, 0.439, -3.092], [-1.544, 1.234, -4.682], [-0.729, 1.833, -3.223], [0.443, 1.575, 2.298], [2.717, 1.849, 3.273], [4.132, -1.408, 0.91], [1.868, -1.692, -0.074]],
 "forces": [[0.002, 0.025, -0.009], [0.054, -0.057, -0.018], [2.092, -2.584, -1.196], [0.039, 0.009, -0.031], [-0.015, -0.022, 0.011], [-0.044, -0.011, -0.012], [-0.012, 0.009, -0.02], [0.001, -0.004, 0.003], [0.03, -0.054, -0.033], [0.004, -0.002, -0.005], [0.008, -0.018, -0.011], [-0.01, 0.022, 0.012], [-0.011, 0.003, 0.001], [0.004, -0.02, -0.003], [0.01, -0.004, -0.004], [-0.003, -0.003, 0.004], [0.001, 0.001, 0.004], [-0.004, -0.022, 0.001], [-2.188, 2.688, 1.27], [-0.002, 0.008, -0.004], [0.036, 0.009, 0.01], [-0.004, 0.001, 0.006], [0.017, 0.003, 0.004], [-0.008, 0.009, 0.004], [0.0, 0.01, 0.009], [0.007, -0.002, 0.0], [-0.001, 0.006, 0.005]]}